Geometry, calculated (isolated molecules, Å, at the energy minimum)

**OB(O)/C=C\c1ncnc(S)n1, C5H6BN3O2S**

18
OB(O)/C=C\c1ncnc(S)n1
O 1.1292 1.8491 0.8894
B 0.5023 2.4185 -0.1550
O 0.7028 3.7576 -0.3379
C -0.4401 1.6549 -1.1781
C -0.8490 0.3766 -1.3013
C -0.5383 -0.7941 -0.4706
N -1.1118 -1.9399 -0.8621
C -0.8298 -2.9946 -0.1029
N -0.0537 -3.0084 0.9760
C 0.4679 -1.8185 1.2795
S 1.4906 -1.7974 2.6900
N 0.2620 -0.6919 0.5978
H 0.9075 0.8993 0.9162
H 0.2378 4.1142 -1.0928
H -0.8533 2.2909 -1.9594
H -1.5106 0.1097 -2.1156
H -1.2764 -3.9373 -0.3900
H 1.7629 -0.4887 2.6166

Rotational constants (GHz): 1.297, 0.552, 0.387

**OB(O)C[C@](O)(c1cccnc1)c1cc[nH]n1, C10H12BN3O3**

29
OB(O)C[C@](O)(c1cccnc1)c1cc[nH]n1
O 0.2218 0.1265 -4.0667
B 0.5833 0.5608 -2.8272
O 0.9879 1.8525 -2.6787
C 0.5594 -0.4921 -1.6422
C 0.4782 0.1230 -0.2434
O 1.5740 1.0335 -0.0508
C 0.4859 -0.9433 0.8457
C 1.3983 -0.9358 1.8916
C 1.3365 -1.9440 2.8477
C 0.3569 -2.9171 2.7287
N -0.5440 -2.9340 1.7403
C -0.4695 -1.9642 0.8308
C -0.7556 0.9708 -0.0925
C -0.9540 2.0670 0.7719
C -2.2543 2.4514 0.5428
N -2.7445 1.6070 -0.3905
N -1.8466 0.6960 -0.7985
H 0.3035 0.8272 -4.7176
H 1.2453 2.0252 -1.7662
H 1.4616 -1.1139 -1.6847
H -0.2773 -1.1717 -1.7982
H 2.3848 0.5372 -0.1994
H 2.1344 -0.1488 1.9713
H 2.0320 -1.9687 3.6740
H 0.2801 -3.7148 3.4557
H -1.2217 -1.9866 0.0517
H -0.2458 2.5090 1.4477
H -2.8519 3.2429 0.9582
H -3.6587 1.6050 -0.8016

Rotational constants (GHz): 0.684, 0.359, 0.302

**OB(O)C[C@H]1CCCCN1CC1CCCC1, C12H24BNO2**

40
OB(O)C[C@H]1CCCCN1CC1CCCC1
O 0.5105 3.4081 -0.2624
B 1.3872 2.3763 -0.1110
O 2.1097 2.0193 -1.2222
C 1.5795 1.7025 1.3074
C 0.3215 0.9793 1.8179
C -0.6770 2.0076 2.3463
C -1.9712 1.3691 2.8197
C -2.5483 0.5372 1.6883
C -1.5204 -0.4737 1.2186
N -0.2850 0.1582 0.7573
C 0.6408 -0.8753 0.2994
C 0.1584 -1.6501 -0.9161
C 1.2366 -2.5503 -1.5202
C 0.6551 -2.9001 -2.8871
C 0.0384 -1.5775 -3.3742
C -0.2643 -0.7597 -2.0949
H 0.4959 3.7195 -1.1704
H 2.7229 1.3043 -1.0563
H 2.4369 1.0268 1.3023
H 1.8220 2.4826 2.0338
H 0.6081 0.3226 2.6609
H -0.1964 2.5550 3.1595
H -0.8890 2.7242 1.5522
H -2.6767 2.1335 3.1472
H -1.7737 0.7216 3.6797
H -3.4502 0.0097 2.0027
H -2.8161 1.1861 0.8516
H -1.3019 -1.1785 2.0424
H -1.9317 -1.0573 0.3973
H 0.8747 -1.5772 1.1206
H 1.5788 -0.3957 0.0210
H -0.6768 -2.2993 -0.6390
H 2.1620 -1.9780 -1.6448
H 1.4628 -3.4227 -0.9071
H -0.1239 -3.6545 -2.7609
H 1.3920 -3.3041 -3.5795
H 0.7500 -1.0409 -4.0014
H -0.8517 -1.7455 -3.9782
H 0.3202 0.1608 -2.0780
H -1.3097 -0.4638 -2.0225

Rotational constants (GHz): 0.707, 0.368, 0.288

**OB(O)C[C@H]1CCCS1, C5H11BO2S**

20
OB(O)C[C@H]1CCCS1
O -1.2233 1.3765 -1.6963
B -1.9022 0.3308 -1.1661
O -2.7864 -0.2820 -2.0084
C -1.7197 -0.1523 0.3411
C -0.2961 -0.1543 0.9004
C 0.7005 -0.9723 0.0860
C 2.0909 -0.5044 0.4877
C 2.0712 1.0152 0.3716
S 0.4335 1.5342 0.9897
H -0.6383 1.7729 -1.0359
H -3.2305 -1.0241 -1.6009
H -2.1156 -1.1669 0.4581
H -2.3520 0.4762 0.9774
H -0.3116 -0.5311 1.9237
H 0.5442 -0.7832 -0.9793
H 0.5523 -2.0382 0.2644
H 2.8708 -0.9338 -0.1408
H 2.2926 -0.7907 1.5212
H 2.1798 1.3311 -0.6644
H 2.8397 1.4963 0.9707

Rotational constants (GHz): 2.445, 0.890, 0.826